Computed conformers (gas phase, atoms numbered as in the SMILES, hydrogens last, from a machine-learned potential, ±0.4 kJ/mol):

**C=C(C)c1ccc(CCO)[nH]1**

{"conformer": "1", "shape": "C1-C2-C4-C5 180°; C6-C7-C8-C9 -99°; C7-C8-C9-O10 -59°; C8-C9-O10-H23 72°", "energy_above_the_lowest_kj_per_mol": 0.00}
{"conformer": "2", "shape": "C1-C2-C4-C5 -178°; C6-C7-C8-C9 -93°; C7-C8-C9-O10 61°; C8-C9-O10-H23 -50°", "energy_above_the_lowest_kj_per_mol": 0.43}
{"conformer": "3", "shape": "C1-C2-C4-C5 1°; C6-C7-C8-C9 -128°; C7-C8-C9-O10 -67°; C8-C9-O10-H23 179°; hydrogen bond N11-H···O10 2.21 Å", "energy_above_the_lowest_kj_per_mol": 2.70}
{"conformer": "4", "shape": "C1-C2-C4-C5 -175°; C6-C7-C8-C9 102°; C7-C8-C9-O10 176°; C8-C9-O10-H23 67°", "energy_above_the_lowest_kj_per_mol": 8.03}

**C=C(C)c1ccc(CN)[nH]1**

{"conformer": "1", "shape": "C1-C2-C4-C5 -180°; C6-C7-C8-N9 145°; C7-C8-N9-H20 173°", "energy_above_the_lowest_kj_per_mol": 0.00}
{"conformer": "2", "shape": "C1-C2-C4-C5 -177°; C6-C7-C8-N9 97°; C7-C8-N9-H20 -56°", "energy_above_the_lowest_kj_per_mol": 8.79}
{"conformer": "3", "shape": "C1-C2-C4-C5 180°; C6-C7-C8-N9 0°; C7-C8-N9-H20 59°", "energy_above_the_lowest_kj_per_mol": 9.66}
{"conformer": "4", "shape": "C1-C2-C4-C5 177°; C6-C7-C8-N9 -26°; C7-C8-N9-H20 179°", "energy_above_the_lowest_kj_per_mol": 11.92}

**C=C(C)c1ccc(OC(C)=O)[nH]1**

{"conformer": "1", "shape": "C1-C2-C4-C5 -180°; C6-C7-O8-C9 -178°; C7-O8-C9-C10 -179°; hydrogen bond N12-H···O11 2.03 Å", "energy_above_the_lowest_kj_per_mol": 0.00}
{"conformer": "2", "shape": "C1-C2-C4-C5 -1°; C6-C7-O8-C9 180°; C7-O8-C9-C10 -180°; hydrogen bond N12-H···O11 2.03 Å", "energy_above_the_lowest_kj_per_mol": 6.08}
{"conformer": "3", "shape": "C1-C2-C4-C5 -180°; C6-C7-O8-C9 6°; C7-O8-C9-C10 -180°", "energy_above_the_lowest_kj_per_mol": 7.42}
{"conformer": "4", "shape": "C1-C2-C4-C5 0°; C6-C7-O8-C9 1°; C7-O8-C9-C10 180°", "energy_above_the_lowest_kj_per_mol": 14.46}
{"conformer": "5", "shape": "C1-C2-C4-C5 -176°; C6-C7-O8-C9 87°; C7-O8-C9-C10 -1°", "energy_above_the_lowest_kj_per_mol": 20.53}

**C=C(C)c1ccc(P(C)C)[nH]1**

{"conformer": "1", "shape": "C1-C2-C4-C5 -175°; C6-C7-P8-C9 53°", "energy_above_the_lowest_kj_per_mol": 0.00}
{"conformer": "2", "shape": "C1-C2-C4-C5 0°; C6-C7-P8-C9 -51°", "energy_above_the_lowest_kj_per_mol": 4.22}
{"conformer": "3", "shape": "C1-C2-C4-C5 7°; C6-C7-P8-C9 -123°", "energy_above_the_lowest_kj_per_mol": 6.83}